Calculated conformers (gas phase, atoms numbered as in the SMILES, hydrogens last, ±0.1 kcal/mol)

CO[SiH2]OCC(=O)OC:

conformer: shape | ΔE (kcal/mol)
1: C1-O2-Si3-O4 -69°; O2-Si3-O4-C5 -67°; Si3-O4-C5-C6 94°; O4-C5-C6-O7 -4°; C5-C6-O8-C9 180° | 0.00
2: C1-O2-Si3-O4 60°; O2-Si3-O4-C5 -145°; Si3-O4-C5-C6 -48°; O4-C5-C6-O7 13°; C5-C6-O8-C9 -178° | 0.02
3: C1-O2-Si3-O4 112°; O2-Si3-O4-C5 -28°; Si3-O4-C5-C6 -52°; O4-C5-C6-O7 12°; C5-C6-O8-C9 -178° | 0.39
4: C1-O2-Si3-O4 63°; O2-Si3-O4-C5 81°; Si3-O4-C5-C6 82°; O4-C5-C6-O7 -9°; C5-C6-O8-C9 179° | 1.14

C[C@H]1CCC(=O)N1:

conformer: shape; ΔE (kcal/mol)
1: differs in other angles; 0.00
2: differs in other angles; 0.41

CC[C@H](Br)c1ccco1:

conformer: shape | ΔE (kcal/mol)
1: C1-C2-C3-Br4 -176°; C2-C3-C5-C6 -134° | 0.00
2: C1-C2-C3-Br4 -64°; C2-C3-C5-C6 -133° | 0.38
3: C1-C2-C3-Br4 -64°; C2-C3-C5-C6 18° | 0.42
4: C1-C2-C3-Br4 -170°; C2-C3-C5-C6 25° | 0.57
5: C1-C2-C3-Br4 63°; C2-C3-C5-C6 -120° | 1.68

FC(F)[C@]1(F)[C@H](Cl)CC[C@H]2C[C@H]21:

conformer: shape; ΔE (kcal/mol)
1: F1-C2-C4-F5 60°; 0.00
2: F1-C2-C4-F5 -64°; 1.35
3: F1-C2-C4-F5 -50°; 2.22
4: F1-C2-C4-F5 60°; 4.40
5: F1-C2-C4-F5 -179°; 5.57